**Computed molecules in contact (gas phase, best geometry found, against the relaxed molecules far apart, ±0.1 kcal/mol)**

{"pair": "O=COCO with CC(N)=O", "interaction_energy_kcal_per_mol": -8.3}